## Snake of single atoms of Na, Na12, calculated

Start (Å):
Na (-0.06, -0.02, 0.03); Na (1.48, 2.53, 0.06); Na (3.77, 3.73, 0.00); Na (5.76, 2.01, -0.11); Na (7.42, -0.41, -0.04); Na (8.91, -2.79, 0.04); Na (11.16, -3.60, -0.10); Na (13.20, -1.61, 0.06); Na (14.50, 0.78, -0.03); Na (16.34, 2.94, -0.02); Na (18.59, 3.41, 0.07); Na (20.48, 1.29, -0.03)

Relaxed: Na12
Energy released: 132 kcal/mol, ±2%

Heated to 2200 K, 1.5 ps at each temperature: Na11 and Na